**Conformers, computed (gas phase, atoms numbered as in the SMILES, hydrogens last, from a machine-learned potential, ±0.1 kcal/mol)**

N#CCC[C@](N)([SiH3])C#N

| conformer | shape | ΔE (kcal/mol) |
| --- | --- | --- |
| 1 | C2-C3-C4-C5 -177°; C3-C4-C5-N6 -63°; C4-C5-N6-H14 69° | 0.00 |
| 2 | C2-C3-C4-C5 179°; C3-C4-C5-N6 -178°; C4-C5-N6-H14 57° | 0.01 |
| 3 | C2-C3-C4-C5 -76°; C3-C4-C5-N6 -177°; C4-C5-N6-H14 60° | 0.20 |
| 4 | C2-C3-C4-C5 84°; C3-C4-C5-N6 62°; C4-C5-N6-H14 66° | 0.70 |
| 5 | C2-C3-C4-C5 71°; C3-C4-C5-N6 -64°; C4-C5-N6-H14 -54° | 0.83 |

N#Cc1ccc([C@](N)(C#N)CB(O)O)cc1

| conformer | shape | ΔE (kcal/mol) |
| --- | --- | --- |
| 1 | C5-C6-C7-N8 143°; C6-C7-N8-H19 177°; C6-C7-C11-B12 59°; C7-C11-B12-O13 55°; C11-B12-O13-H23 -1° | 0.00 |
| 2 | C5-C6-C7-N8 146°; C6-C7-N8-H19 179°; C6-C7-C11-B12 176°; C7-C11-B12-O13 -157°; C11-B12-O13-H23 -177°; hydrogen bond N8-H···O14 2.14 Å | 2.43 |
| 3 | C5-C6-C7-N8 -48°; C6-C7-N8-H19 -179°; C6-C7-C11-B12 65°; C7-C11-B12-O13 128°; C11-B12-O13-H23 -4° | 2.75 |
| 4 | C5-C6-C7-N8 -37°; C6-C7-N8-H19 -179°; C6-C7-C11-B12 -177°; C7-C11-B12-O13 137°; C11-B12-O13-H23 -3° | 2.94 |

N#Cc1ccc([C@](N)(C#N)CCCO)cc1

| conformer | shape | ΔE (kcal/mol) |
| --- | --- | --- |
| 1 | C5-C6-C7-N8 -47°; C6-C7-N8-H19 -63°; C6-C7-C11-C12 60°; C7-C11-C12-C13 179°; C11-C12-C13-O14 60° | 0.00 |
| 2 | C5-C6-C7-N8 135°; C6-C7-N8-H19 178°; C6-C7-C11-C12 60°; C7-C11-C12-C13 175°; C11-C12-C13-O14 -60° | 0.17 |
| 3 | C5-C6-C7-N8 -46°; C6-C7-N8-H19 -62°; C6-C7-C11-C12 61°; C7-C11-C12-C13 178°; C11-C12-C13-O14 179° | 1.08 |
| 4 | C5-C6-C7-N8 159°; C6-C7-N8-H19 -64°; C6-C7-C11-C12 -58°; C7-C11-C12-C13 -170°; C11-C12-C13-O14 62° | 1.33 |
| 5 | C5-C6-C7-N8 -41°; C6-C7-N8-H19 178°; C6-C7-C11-C12 53°; C7-C11-C12-C13 74°; C11-C12-C13-O14 -83°; hydrogen bond O14-H···N10 2.25 Å | 1.68 |